Vibrations of C=Cc1ccc(C(=O)Nc2cc(F)c(CC)cc2[N+](=O)[O-])cc1, C17H15FN2O3, computed (isolated molecules, harmonic)

Frequencies (harmonic, cm-1): 18, 21, 34, 44, 50, 62, 65, 102, 119, 125, 168, 172, 204, 233, 255, 270, 284, 288, 316, 341, 367, 403, 408, 421, 445, 456, 480, 525, 554, 596, 617, 638, 644, 644, 668, 710, 729, 740, 761, 778, 782, 789, 801, 807, 850, 867, 872, 911, 928, 933, 938, 974, 988, 1000, 1016, 1034, 1047, 1071, 1087, 1099, 1128, 1140, 1188, 1209, 1217, 1235, 1248, 1282, 1290, 1307, 1322, 1335, 1346, 1352, 1365, 1371, 1416, 1437, 1461, 1465, 1492, 1497, 1507, 1515, 1551, 1558, 1594, 1610, 1633, 1658, 1681, 1684, 1742, 3044, 3055, 3097, 3124, 3130, 3154, 3162, 3175, 3191, 3194, 3214, 3224, 3249, 3259, 3563
Zero-point energy: 767 kJ/mol
Entropy at 298.15 K (vibrations below 60 cm^-1 counted as 60): 630.7 J/(mol K)
Rotational constants (GHz): 0.626, 0.108, 0.093